Isomers of C6H8ClN3O4S2, computed (gas phase, 298.15 K, ±1.1 kJ/mol)

| isomer | enthalpy above the lowest of these (kJ/mol) |
| --- | --- |
| NS(=O)(=O)c1nc([C@H](Cl)CO/C=N\O)cs1 | 9 |
| NS(=O)(=O)c1nc([C@H](Cl)CO/C=N/O)cs1 | 0 |